Bond lengths and angles (computed, gas phase, atoms numbered as in the SMILES, hydrogens last):

C=CC/N=C\CC(C)(C)C:

bond	length (Å)
C1=C2	1.331
C2-C3	1.501
C3-N4	1.453
N4=C5	1.273
C5-C6	1.504
C6-C7	1.542
C7-C8	1.527
C7-C9	1.528
C7-C10	1.526
C1-H11	1.080
C1-H12	1.081
C2-H13	1.084
C3-H14	1.096
C3-H15	1.091
C5-H16	1.089
C6-H17	1.090
C6-H18	1.095
C8-H19	1.091
C8-H20	1.091
C8-H21	1.091
C9-H22	1.091
C9-H23	1.091
C9-H24	1.090
C10-H25	1.091
C10-H26	1.091
C10-H27	1.091

angle	value (degrees)
C1-C2-C3	125.6
C2-C3-N4	113.0
C3-N4-C5	119.2
N4-C5-C6	129.4
C5-C6-C7	114.2
C6-C7-C8	110.0
C6-C7-C9	110.7
C6-C7-C10	108.0
C8-C7-C9	109.5
C8-C7-C10	109.3
C9-C7-C10	109.2

C=CC/N=C/CC(N)=O:

bond	length (Å)
C1=C2	1.331
C2-C3	1.500
C3-N4	1.449
N4=C5	1.268
C5-C6	1.499
C6-C7	1.524
C7-N8	1.348
C7=O9	1.218
C1-H10	1.080
C1-H11	1.081
C2-H12	1.084
C3-H13	1.098
C3-H14	1.093
C5-H15	1.097
C6-H16	1.094
C6-H17	1.089
N8-H18	1.004
N8-H19	1.011

angle	value (degrees)
C1-C2-C3	125.2
C2-C3-N4	112.2
C3-N4-C5	117.6
N4-C5-C6	124.9
C5-C6-C7	121.3
C6-C7-N8	117.0
C6-C7-O9	119.2
N8-C7-O9	123.8

C=CC/N=C\CC(N)=O:

bond	length (Å)
C1=C2	1.333
C2-C3	1.498
C3-N4	1.462
N4=C5	1.271
C5-C6	1.509
C6-C7	1.521
C7-N8	1.359
C7=O9	1.214
C1-H10	1.081
C1-H11	1.083
C2-H12	1.084
C3-H13	1.090
C3-H14	1.093
C5-H15	1.088
C6-H16	1.088
C6-H17	1.087
N8-H18	1.004
N8-H19	1.005

angle	value (degrees)
C1-C2-C3	124.0
C2-C3-N4	110.2
C3-N4-C5	119.5
N4-C5-C6	129.3
C5-C6-C7	108.5
C6-C7-N8	114.5
C6-C7-O9	122.3
N8-C7-O9	123.2

C=CC/N=C/CCC:

bond	length (Å)
C1=C2	1.331
C2-C3	1.500
C3-N4	1.449
N4=C5	1.268
C5-C6	1.494
C6-C7	1.530
C7-C8	1.522
C1-H9	1.080
C1-H10	1.080
C2-H11	1.084
C3-H12	1.100
C3-H13	1.093
C5-H14	1.100
C6-H15	1.090
C6-H16	1.093
C7-H17	1.093
C7-H18	1.091
C8-H19	1.090
C8-H20	1.090
C8-H21	1.089

angle	value (degrees)
C1-C2-C3	125.1
C2-C3-N4	112.3
C3-N4-C5	116.9
N4-C5-C6	122.6
C5-C6-C7	111.7
C6-C7-C8	112.5

C=CC/N=C/CCN:

bond	length (Å)
C1=C2	1.331
C2-C3	1.499
C3-N4	1.449
N4=C5	1.268
C5-C6	1.497
C6-C7	1.517
C7-N8	1.460
C1-H9	1.080
C1-H10	1.080
C2-H11	1.084
C3-H12	1.093
C3-H13	1.099
C5-H14	1.098
C6-H15	1.094
C6-H16	1.093
C7-H17	1.096
C7-H18	1.090
N8-H19	1.011
N8-H20	1.012

angle	value (degrees)
C1-C2-C3	125.2
C2-C3-N4	112.6
C3-N4-C5	117.0
N4-C5-C6	122.9
C5-C6-C7	114.4
C6-C7-N8	110.4

C=CC/N=C\CCN:

bond	length (Å)
C1=C2	1.331
C2-C3	1.499
C3-N4	1.458
N4=C5	1.271
C5-C6	1.504
C6-C7	1.527
C7-N8	1.461
C1-H9	1.080
C1-H10	1.080
C2-H11	1.085
C3-H12	1.096
C3-H13	1.094
C5-H14	1.091
C6-H15	1.088
C6-H16	1.092
C7-H17	1.089
C7-H18	1.097
N8-H19	1.013
N8-H20	1.011

angle	value (degrees)
C1-C2-C3	125.5
C2-C3-N4	112.0
C3-N4-C5	118.7
N4-C5-C6	129.0
C5-C6-C7	110.2
C6-C7-N8	109.9